**Computed reaction enthalpies from bond strengths (isolated molecules, 298.15 K, bond dissociation enthalpies in kJ/mol, ±3 kJ/mol)**

C=CC1NCOC1(S)OC(C=O)NC(=O)COC(F)(F)F + ammonia (N) → NC(=O)COC(F)(F)F + C=CC1NCOC1(S)OC(N)C=O; broken C-N in C=CC1NCOC1(S)OC(C=O)NC(=O)COC(F)(F)F 428.2, N-H in ammonia (N) 448.6; formed C-N in NC(=O)COC(F)(F)F 428.4, N-H in C=CC1NCOC1(S)OC(N)C=O 437.8; ΔH 876.8 - 866.2 = 10.6 kJ/mol